## Conformers, computed (isolated molecules, atoms numbered as in the SMILES, hydrogens last, ±0.1 kcal/mol)

### C=C[C@@H](N/C=C\Br)[Si](C)(C)C

conformer,shape,ΔE (kcal/mol)
1,C1-C2-C3-N4 -13°; C2-C3-N4-C5 -67°; C3-N4-C5-C6 154°; C2-C3-Si8-C9 46°,0.00
2,C1-C2-C3-N4 -7°; C2-C3-N4-C5 -144°; C3-N4-C5-C6 -151°; C2-C3-Si8-C9 -70°,1.29
3,C1-C2-C3-N4 132°; C2-C3-N4-C5 -61°; C3-N4-C5-C6 154°; C2-C3-Si8-C9 53°,1.37
4,C1-C2-C3-N4 -134°; C2-C3-N4-C5 64°; C3-N4-C5-C6 151°; C2-C3-Si8-C9 -177°,3.85

### COC(=O)c1ccc2cccc(C(=O)O)c2c1

conformer,shape,ΔE (kcal/mol)
1,C1-O2-C3-O4 0°; O2-C3-C5-C6 -180°; C11-C12-C13-O14 -163°; C12-C13-O15-H26 -178°,0.00
2,C1-O2-C3-O4 0°; O2-C3-C5-C6 -2°; C11-C12-C13-O14 159°; C12-C13-O15-H26 178°,0.74
3,C1-O2-C3-O4 0°; O2-C3-C5-C6 -180°; C11-C12-C13-O14 24°; C12-C13-O15-H26 178°,1.24
4,C1-O2-C3-O4 1°; O2-C3-C5-C6 0°; C11-C12-C13-O14 25°; C12-C13-O15-H26 179°,1.44

### C=C/C=C/[C@@H](OC=C)c1ccccc1

conformer,shape,ΔE (kcal/mol)
1,C1-C2-C3-C4 180°; C3-C4-C5-O6 123°; C4-C5-O6-C7 -165°; C5-O6-C7-C8 -3°; C4-C5-C9-C10 -88°,0.00
2,C1-C2-C3-C4 180°; C3-C4-C5-O6 130°; C4-C5-O6-C7 -77°; C5-O6-C7-C8 1°; C4-C5-C9-C10 76°,0.66
3,C1-C2-C3-C4 -179°; C3-C4-C5-O6 -5°; C4-C5-O6-C7 -81°; C5-O6-C7-C8 7°; C4-C5-C9-C10 105°,0.84
4,C1-C2-C3-C4 -180°; C3-C4-C5-O6 -4°; C4-C5-O6-C7 -82°; C5-O6-C7-C8 8°; C4-C5-C9-C10 -41°,0.87
5,C1-C2-C3-C4 -179°; C3-C4-C5-O6 123°; C4-C5-O6-C7 -68°; C5-O6-C7-C8 170°; C4-C5-C9-C10 73°,1.40

### C=C/C=C\[C@@H](OC=C)c1ccccc1

conformer,shape,ΔE (kcal/mol)
1,C1-C2-C3-C4 178°; C3-C4-C5-O6 132°; C4-C5-O6-C7 -166°; C5-O6-C7-C8 -4°; C4-C5-C9-C10 93°,0.00
2,C1-C2-C3-C4 180°; C3-C4-C5-O6 136°; C4-C5-O6-C7 -76°; C5-O6-C7-C8 1°; C4-C5-C9-C10 85°,0.20
3,C1-C2-C3-C4 177°; C3-C4-C5-O6 133°; C4-C5-O6-C7 -171°; C5-O6-C7-C8 -176°; C4-C5-C9-C10 89°,1.38
4,C1-C2-C3-C4 179°; C3-C4-C5-O6 127°; C4-C5-O6-C7 -68°; C5-O6-C7-C8 174°; C4-C5-C9-C10 -93°,1.46
5,C1-C2-C3-C4 -180°; C3-C4-C5-O6 -18°; C4-C5-O6-C7 -164°; C5-O6-C7-C8 -3°; C4-C5-C9-C10 96°,1.83